Proton affinities (computed, gas phase, 298.15 K, ±1.9 kJ/mol)

**CP(C)CC(N)(O)O**

ion formed: atom; proton affinity (kJ/mol)
C[PH+](C)CC(N)(O)O: P; 977.2
CP(C)CC([NH3+])(O)O: N; 918.9

**COC(O)CCCO**

C[OH+]C(O)CCCO: O; 885.1
COC([OH2+])CCCO: O; 878.8